Bonds broken and formed (calculated, gas phase, 298.15 K, bond dissociation enthalpies in kJ/mol, from a machine-learned potential, ±2 kJ/mol)

C#CCNC(=O)OCN + water, O -> NCO + C#CCNC(=O)O
Broken: C-O in C#CCNC(=O)OCN 367.4, O-H in water, O 496.4
Formed: C-O in NCO 386.6, O-H in C#CCNC(=O)O 463.1
ΔH = 863.8 - 849.7 = 14.1 kJ/mol

C=CC=COC(C=C)C1CCC1 + methane, C -> C=CC(OC)C1CCC1 + 1,3-butadiene, C=CC=C
Broken: O-C in C=CC=COC(C=C)C1CCC1 423.6, C-H in methane, C 438.0
Formed: O-C in C=CC(OC)C1CCC1 352.4, C-H in 1,3-butadiene, C=CC=C 467.6
ΔH = 861.6 - 820.0 = 41.6 kJ/mol

O=[N+]([O-])c1cnc(S)cn1 + chlorine, ClCl -> hydrogen chloride, Cl + O=[N+]([O-])c1ncc(S)nc1Cl
Broken: H-C in O=[N+]([O-])c1cnc(S)cn1 460.7, Cl-Cl in chlorine, ClCl 242.0
Formed: H-Cl in hydrogen chloride, Cl 431.1, C-Cl in O=[N+]([O-])c1ncc(S)nc1Cl 372.8
ΔH = 702.7 - 803.9 = -101.2 kJ/mol